Calculated positions (Å) and forces (meV/Å, ±9), a distorted molecule. Atoms in the order of the SMILES, hydrogens last

## CC(C)/C=C\OCS(C)(=O)=O

Energy above the relaxed shape: 9167 meV

{"atoms": ["C", "C", "C", "C", "C", "O", "C", "S", "C", "O", "O", "H", "H", "H", "H", "H", "H", "H", "H", "H", "H", "H", "H", "H", "H"],
 "positions": [[0.814, 1.331, -2.3], [-0.67, 0.997, -1.934], [-1.784, 1.275, -2.544], [-0.564, -0.508, -1.503], [-0.534, -1.245, -0.116], [-0.755, -0.423, 0.887], [-0.63, -1.058, 2.27], [0.942, -1.518, 2.673], [1.759, 0.268, 2.676], [1.677, -2.161, 1.665], [0.796, -1.88, 4.034], [0.748, 2.614, -2.508], [1.543, 1.252, -1.569], [1.084, 0.957, -3.216], [-0.76, 1.271, -0.688], [-2.726, 0.914, -2.111], [-1.593, 0.6, -3.448], [-1.752, 2.288, -2.733], [-0.436, -1.124, -2.284], [-0.458, -2.088, -0.181], [-1.225, -2.183, 2.107], [-1.148, -0.628, 2.86], [2.761, 0.019, 3.01], [1.698, 0.611, 1.56], [1.255, 0.761, 3.322]],
 "forces": [[-4085.0, 6185.0, -861.0], [9352.0, -4740.0, 13497.0], [-5909.0, -1084.0, -6178.0], [-260.0, -1032.0, 6251.0], [-1734.0, 20454.0, -7748.0], [236.0, -445.0, 4700.0], [1868.0, -9019.0, -12273.0], [2825.0, 6045.0, 1248.0], [2050.0, -5425.0, -6000.0], [-13.0, -2022.0, -1036.0], [142.0, -1516.0, 1029.0], [482.0, -3299.0, 385.0], [861.0, -686.0, 1514.0], [796.0, -1184.0, -2141.0], [374.0, 720.0, -2950.0], [542.0, 345.0, 162.0], [-1356.0, 1401.0, -321.0], [-916.0, 2218.0, -1241.0], [455.0, -2668.0, -2688.0], [1546.0, -16666.0, 50.0], [1571.0, 2766.0, 657.0], [-5894.0, 6139.0, 7714.0], [140.0, 262.0, -168.0], [194.0, -445.0, 2304.0], [-3265.0, 3695.0, 4091.0]]}